Reaction thermochemistry (calculated, gas phase, 298.15 K, ±3 kJ/mol)

reaction: type; ΔH (kJ/mol); Gibbs energy of reaction (kJ/mol); log10 K
Cc1c[nH]c2cc(Br)c(Cl)cc12 + Cl = Cc1c[nH]c2cc(Br)ccc12 + ClCl: reverse of the chlorination of the aromatic ring; 112.6; 110.3; -19.3